Bond dissociation enthalpies (computed, gas phase, 298.15 K, some bonds left out, ±0.5 kcal/mol):

CCCNS(=O)(=O)CF

| bond | radicals formed | bond dissociation enthalpy (kcal/mol) |
| --- | --- | --- |
| C-C | [CH3] (methyl radical) + [CH2]CNS(=O)(=O)CF | 90.4 |
| C-C | [CH2]C (ethyl radical) + [CH2]NS(=O)(=O)CF | 84.8 |
| C-N | [CH2]CC + [NH]S(=O)(=O)CF | 92.3 |
| N-S | CCC[NH] + O=[S](=O)CF | 76.4 |
| C-S | CCCN[S](=O)=O + [CH2]F | 70.4 |
| C-F | [CH2]S(=O)(=O)NCCC + [F] (fluorine atom) | 109.2 |
| C-H | [CH2]CCNS(=O)(=O)CF + [H] (hydrogen atom) | 101.2 |
| C-H | C[CH]CNS(=O)(=O)CF + [H] (hydrogen atom) | 99.3 |
| C-H | CC[CH]NS(=O)(=O)CF + [H] (hydrogen atom) | 94.8 |
| N-H | CCC[N]S(=O)(=O)CF + [H] (hydrogen atom) | 101.5 |
| C-H | CCCNS(=O)(=O)[CH]F + [H] (hydrogen atom) | 100.5 |

COCCC(=O)OO

| bond | radicals formed | bond dissociation enthalpy (kcal/mol) |
| --- | --- | --- |
| C-O | [CH3] (methyl radical) + [O]CCC(=O)OO | 85.0 |
| C-O | C[O] (methoxy radical) + [CH2]CC(=O)OO | 86.4 |
| C-C | [CH2]OC + [CH2]C(=O)OO | 83.5 |
| C-O | COCC[C]=O + [O]O | 83.2 |
| O-O | COCCC([O])=O + [OH] (hydroxyl radical) | 46.3 |
| C-H | [CH2]OCCC(=O)OO + [H] (hydrogen atom) | 97.1 |
| C-H | CO[CH]CC(=O)OO + [H] (hydrogen atom) | 95.8 |
| C-H | COC[CH]C(=O)OO + [H] (hydrogen atom) | 95.8 |
| O-H | COCCC(=O)O[O] + [H] (hydrogen atom) | 97.1 |